# Calculated conformers (isolated molecules, atoms numbered as in the SMILES, hydrogens last, from a machine-learned potential, ±0.1 kcal/mol)

## CC(C)(C)[C@@H]1CCNC(=O)C1

conformer,shape,ΔE (kcal/mol)
1,C1-C2-C5-C6 56°,0.00
2,C1-C2-C5-C6 -169°,2.62

## C=CCC/C(=N/C)c1ccc(OC)cc1

conformer,shape,ΔE (kcal/mol)
1,C1-C2-C3-C4 -124°; C2-C3-C4-C5 60°; C3-C4-C5-N6 -116°; C4-C5-C8-C9 -119°; C10-C11-O12-C13 0°,0.00
2,C1-C2-C3-C4 125°; C2-C3-C4-C5 -60°; C3-C4-C5-N6 115°; C4-C5-C8-C9 118°; C10-C11-O12-C13 179°,0.03
3,C1-C2-C3-C4 6°; C2-C3-C4-C5 66°; C3-C4-C5-N6 -126°; C4-C5-C8-C9 62°; C10-C11-O12-C13 -179°,0.35
4,C1-C2-C3-C4 118°; C2-C3-C4-C5 178°; C3-C4-C5-N6 -111°; C4-C5-C8-C9 -119°; C10-C11-O12-C13 -179°,0.68
5,C1-C2-C3-C4 118°; C2-C3-C4-C5 176°; C3-C4-C5-N6 108°; C4-C5-C8-C9 -59°; C10-C11-O12-C13 179°,0.76

## C=CCC/C(=N\C)c1ccc(OC)cc1

conformer,shape,ΔE (kcal/mol)
1,C1-C2-C3-C4 118°; C2-C3-C4-C5 178°; C3-C4-C5-N6 94°; C4-C5-C8-C9 -179°; C10-C11-O12-C13 -180°,0.00
2,C1-C2-C3-C4 0°; C2-C3-C4-C5 179°; C3-C4-C5-N6 94°; C4-C5-C8-C9 3°; C10-C11-O12-C13 1°,0.01
3,C1-C2-C3-C4 119°; C2-C3-C4-C5 -179°; C3-C4-C5-N6 -97°; C4-C5-C8-C9 4°; C10-C11-O12-C13 -180°,0.05
4,C1-C2-C3-C4 -119°; C2-C3-C4-C5 -60°; C3-C4-C5-N6 107°; C4-C5-C8-C9 167°; C10-C11-O12-C13 180°,0.05
5,C1-C2-C3-C4 117°; C2-C3-C4-C5 178°; C3-C4-C5-N6 94°; C4-C5-C8-C9 -177°; C10-C11-O12-C13 1°,0.09